Computed geometry and vibrations of O=C(C(=O)C(F)(F)F)[N+](=O)[O-], C3F3NO4 (gas phase, Å, at the energy minimum)

Frequencies (harmonic, cm-1): 31, 41, 82, 128, 157, 231, 268, 328, 346, 414, 481, 493, 534, 578, 708, 764, 795, 818, 925, 1111, 1231, 1249, 1334, 1349, 1644, 1821, 1902
Zero-point energy: 118 kJ/mol
Entropy at 298.15 K (vibrations below 60 cm^-1 counted as 60): 419.0 J/(mol K)
Rotational constants (GHz): 1.877, 0.862, 0.783

11
C3F3NO4
F 1.457 -0.279 1.011
N -0.471 1.766 -0.148
O -1.891 0.422 1.194
C -1.044 0.445 0.378
C -0.404 -0.746 -0.349
F 1.853 -1.137 -0.935
O -1.020 -1.377 -1.154
O 0.366 1.598 -1.028
C 1.023 -1.141 0.088
F 1.001 -2.353 0.623
O -0.871 2.802 0.321